Computed geometry and vibrations of c1cc2c(nn1)CCCN2, C7H9N3 (isolated molecules, Å, at the energy minimum):

19
c1cc2c(nn1)CCCN2
C -2.3571 -1.2593 1.2872
C -1.0589 -0.9588 1.6717
C -0.2436 -0.3344 0.7410
C -0.8304 -0.0658 -0.5150
N -2.0807 -0.3965 -0.8097
N -2.8664 -0.9950 0.0859
C -0.0366 0.6222 -1.5915
C 1.4604 0.4691 -1.3491
C 1.7937 0.8500 0.0832
N 1.0726 -0.0309 0.9860
H -3.0369 -1.7446 1.9739
H -0.7001 -1.2097 2.6609
H -0.3339 0.2137 -2.5552
H -0.3009 1.6826 -1.6018
H 2.0252 1.0962 -2.0374
H 1.7627 -0.5662 -1.5152
H 1.5316 1.9007 0.2527
H 2.8583 0.7340 0.2780
H 1.3410 -0.0073 1.9542

Frequencies (harmonic, cm-1): 95, 147, 278, 304, 372, 411, 415, 477, 494, 574, 612, 650, 749, 764, 845, 862, 893, 898, 974, 976, 1033, 1060, 1102, 1119, 1138, 1194, 1209, 1242, 1246, 1294, 1320, 1355, 1379, 1386, 1428, 1480, 1489, 1493, 1510, 1526, 1607, 1640, 2992, 3038, 3052, 3097, 3106, 3113, 3179, 3196, 3624
Zero-point energy: 99.3 kcal/mol
Entropy at 298.15 K (vibrations below 60 cm^-1 counted as 60): 361.8 J/(mol K)
Rotational constants (GHz): 2.946, 1.198, 0.878